**Conformers, computed (gas phase, atoms numbered as in the SMILES, hydrogens last, ±0.4 kJ/mol)**

**CN(C)[C@H]1C[C@@H](O)CCC1=O**

conformer,shape,relative energy (kJ/mol)
1,C1-N2-C4-C5 66°; C5-C6-O7-H22 45°; hydrogen bond O7-H···N2 1.97 Å,0.00
2,C1-N2-C4-C5 -64°; C5-C6-O7-H22 -57°,17.39
3,C1-N2-C4-C5 -63°; C5-C6-O7-H22 179°,18.48
4,C1-N2-C4-C5 -54°; C5-C6-O7-H22 -58°,22.77
5,C1-N2-C4-C5 50°; C5-C6-O7-H22 64°,23.74

**CC(=O)/C=C/c1ccc(F)cc1**

conformer,shape,relative energy (kJ/mol)
1,C1-C2-C4-C5 1°; C4-C5-C6-C7 2°,0.00
2,C1-C2-C4-C5 -177°; C4-C5-C6-C7 6°,1.15

**CC(=O)/C=C\c1ccc(F)cc1**

conformer,shape,relative energy (kJ/mol)
1,C1-C2-C4-C5 171°; C4-C5-C6-C7 -174°,0.00
2,C1-C2-C4-C5 56°; C4-C5-C6-C7 -145°,1.74
3,C1-C2-C4-C5 36°; C4-C5-C6-C7 -138°,2.62